Interaction energies of N=CCCCO and CSC, H···S, calculated (gas phase, molecules kept rigid in the shapes that they have in contact, zero with the same shapes far apart, from a machine-learned potential, ±0.1 kcal/mol)

distance (Å)	interaction energy (kcal/mol)
2.19	-2.3
2.39	-4.6
2.59	-5.1
2.79	-4.8
2.99	-4.3
3.29	-3.3
3.59	-2.5
4.09	-1.5
4.59	-1.0
5.59	-0.5
6.59	-0.3
8.59	-0.1